## Calculated enthalpies of homolysis of CSCC(=O)C(=O)CN(C)C (gas phase, 298.15 K, machine-learned potential, ±2 kJ/mol)

bond: radicals formed | enthalpy of homolysis (kJ/mol)
- C-S: C[S] + [CH2]C(=O)C(=O)CN(C)C | 286
- C-N: [CH2]C(=O)C(=O)CSC + C[N]C | 303
- C-H: CSCC(=O)C(=O)[CH]N(C)C + hydrogen atom ([H]) | 303
- C-C: CSC[C]=O + CN(C)C[C]=O | 308
- C-C: [CH2]SC + CN(C)CC(=O)[C]=O | 315
- C-C: CSCC(=O)[C]=O + [CH2]N(C)C | 315
- C-S: methyl radical ([CH3]) + CN(C)CC(=O)C(=O)C[S] | 320
- C-N: C[N]CC(=O)C(=O)CSC + methyl radical ([CH3]) | 334
- C-H: CS[CH]C(=O)C(=O)CN(C)C + hydrogen atom ([H]) | 349
- C-H: [CH2]N(C)CC(=O)C(=O)CSC + hydrogen atom ([H]) | 399
- C-H: [CH2]SCC(=O)C(=O)CN(C)C + hydrogen atom ([H]) | 400